Proton affinities (computed, gas phase, 298.15 K, ±0.5 kcal/mol)

COc1ccc(NC(C)=O)s1:

ion formed	atom	proton affinity (kcal/mol)
COc1ccc(NC(C)=[OH+])s1	O	214.1
C[OH+]c1ccc(NC(C)=O)s1	O	189.0

COc1ccc(OC(C)=O)s1:

ion formed	atom	proton affinity (kcal/mol)
COc1ccc(OC(C)=[OH+])s1	O	200.2
C[OH+]c1ccc(OC(C)=O)s1	O	182.7

COc1cccs1:

ion formed	atom	proton affinity (kcal/mol)
C[OH+]c1cccs1	O	181.4

CP(C)c1ccc(CC(=O)O)s1:

ion formed	atom	proton affinity (kcal/mol)
C[PH+](C)c1ccc(CC(=O)O)s1	P	230.4
CP(C)c1ccc(CC(O)=[OH+])s1	O	198.5

CP(C)c1ccc(OC(F)(F)F)s1:

ion formed	atom	proton affinity (kcal/mol)
C[PH+](C)c1ccc(OC(F)(F)F)s1	P	222.6
CP(C)c1ccc([OH+]C(F)(F)F)s1	O	161.3

CP(C)c1ccc(S(C)(=O)=O)s1:

ion formed	atom	proton affinity (kcal/mol)
C[PH+](C)c1ccc(S(C)(=O)=O)s1	P	220.1
CP(C)c1ccc(S(C)(=O)=[OH+])s1	O	198.8

CS(=O)(=O)c1ccc(-c2ccc(F)cc2)s1:

ion formed	atom	proton affinity (kcal/mol)
CS(=O)(=[OH+])c1ccc(-c2ccc(F)cc2)s1	O	198.6

CS(=O)(=O)c1ccc(-c2ccco2)s1:

ion formed	atom	proton affinity (kcal/mol)
CS(=O)(=[OH+])c1ccc(-c2ccco2)s1	O	200.3